# Conformers of C=CN(C)CCC(C)=O (calculated, isolated molecules, atoms numbered as in the SMILES, hydrogens last, ±0.4 kJ/mol)

conformer: shape | ΔE (kJ/mol)
1: C1-C2-N3-C4 157°; C2-N3-C5-C6 -85°; N3-C5-C6-C7 -70°; C5-C6-C7-C8 163° | 0.0
2: C1-C2-N3-C4 -5°; C2-N3-C5-C6 75°; N3-C5-C6-C7 -74°; C5-C6-C7-C8 132° | 0.5
3: C1-C2-N3-C4 7°; C2-N3-C5-C6 -76°; N3-C5-C6-C7 178°; C5-C6-C7-C8 175° | 1.4
4: C1-C2-N3-C4 9°; C2-N3-C5-C6 87°; N3-C5-C6-C7 68°; C5-C6-C7-C8 -158° | 4.1
5: C1-C2-N3-C4 -7°; C2-N3-C5-C6 76°; N3-C5-C6-C7 180°; C5-C6-C7-C8 97° | 4.4